Proton affinities of CC#CC=CO (computed, gas phase, 298.15 K, machine-learned potential, ±1.8 kJ/mol)

ion formed	atom	proton affinity (kJ/mol)
CC#CC=C[OH2+]	O	745.8